# Enthalpies of isomers (calculated, gas phase, 298.15 K)

## C8H12N2O (±0.2 kcal/mol)

isomer: relative enthalpy (kcal/mol)
- CN(C)/C=N/Cc1ccco1: 0.0
- CN(C)/C=N\Cc1ccco1: 8.0

## C13H18N4O6S (±0.3 kcal/mol)

- C[C@H](OC(=O)N[C@H]1C[C@H]2CCCS[C@H]2C1)OC(=O)Oc1nnon1: 0.0
- C[C@H](OC(=O)N[C@H]1C[C@@H]2CCCS[C@H]2C1)OC(=O)Oc1nnon1: 0.2
- C[C@H](OC(=O)N[C@@H]1C[C@@H]2CCCS[C@H]2C1)OC(=O)Oc1nnon1: 0.6
- C[C@H](OC(=O)N[C@H]1C[C@@H]2CCCS[C@@H]2C1)OC(=O)Oc1nnon1: 1.4

## C9H12F3NO2 (±0.2 kcal/mol)

- CC(=O)N[C@H]1C=CCC[C@H]1OC(F)(F)F: 0.0
- CC(=O)N[C@H]1C=CCC[C@@H]1OC(F)(F)F: 1.4

## C9H14O2 (±0.2 kcal/mol)

- C=CCOC/C=C/CC(C)=O: 0.0
- C=CCOC/C=C\CC(C)=O: 1.1

## C19H21NOS (±0.3 kcal/mol)

- C#Cc1ccccc1C#C[C@H]1CCSCN[C@H]2CCOC[C@H]12: 0.0
- C#Cc1ccccc1C#C[C@H]1CCSCN[C@@H]2CCOC[C@@H]12: 0.3
- C#Cc1ccccc1C#C[C@H]1CCSCN[C@H]2CCOC[C@@H]12: 3.7
- C#Cc1ccccc1C#C[C@H]1CCSCN[C@@H]2CCOC[C@H]12: 5.0

## C12H16O (±0.2 kcal/mol)

- CCc1cccc(/C=C/CCO)c1: 0.0
- CCc1cccc(/C=C\CCO)c1: 1.8

## C13H19N3O2S2 (±0.9 kcal/mol)

- CO[C@H]1CS[C@]2(C)CCCC[C@]12NC(=O)c1cnns1: 0.0
- O=S(=O)(Nc1ccccc1)[C@]12CCNCC[C@H]1SCN2: 0.8
- c1nscc1O[C@H]1S[C@H]2OCN[C@H]2[C@@H]2CCCCN[C@H]21: 20.3
- O=C[C@]1(CO)CCC[C@@H](NCc2ccnnc2S)SC1: 23.7

## C5H5F3O3 (±0.2 kcal/mol)

- O=C/C=C/OCOC(F)(F)F: 0.0
- O=C/C=C\OCOC(F)(F)F: 2.0